Bond lengths and angles (computed, gas phase, atoms numbered as in the SMILES, hydrogens last):

**NC(=O)[C@@H](O)/C=C\C(=O)CO**

| bond | length (Å) |
| --- | --- |
| N1-C2 | 1.341 |
| C2=O3 | 1.219 |
| C2-C4 | 1.539 |
| C4-O5 | 1.400 |
| C4-C6 | 1.503 |
| C6=C7 | 1.341 |
| C7-C8 | 1.467 |
| C8=O9 | 1.224 |
| C8-C10 | 1.509 |
| C10-O11 | 1.394 |
| N1-H12 | 1.003 |
| N1-H13 | 1.008 |
| C4-H14 | 1.091 |
| O5-H15 | 0.971 |
| C6-H16 | 1.084 |
| C7-H17 | 1.083 |
| C10-H18 | 1.096 |
| C10-H19 | 1.095 |
| O11-H20 | 0.966 |

| angle | value (degrees) |
| --- | --- |
| N1-C2-O3 | 125.1 |
| N1-C2-C4 | 115.9 |
| O3-C2-C4 | 119.0 |
| C2-C4-O5 | 108.2 |
| C2-C4-C6 | 110.4 |
| O5-C4-C6 | 109.1 |
| C4-C6-C7 | 128.4 |
| C6-C7-C8 | 125.0 |
| C7-C8-O9 | 124.2 |
| C7-C8-C10 | 116.8 |
| O9-C8-C10 | 119.0 |
| C8-C10-O11 | 111.9 |

**NC(=O)[C@@H](O)/C=C/C(=O)c1ccc(Cl)cc1**

| bond | length (Å) |
| --- | --- |
| N1-C2 | 1.349 |
| C2=O3 | 1.217 |
| C2-C4 | 1.537 |
| C4-O5 | 1.395 |
| C4-C6 | 1.498 |
| C6=C7 | 1.333 |
| C7-C8 | 1.486 |
| C8=O9 | 1.219 |
| C8-C10 | 1.492 |
| C10:C11 | 1.395 |
| C11:C12 | 1.390 |
| C12:C13 | 1.387 |
| C13-Cl14 | 1.728 |
| C13:C15 | 1.392 |
| C15:C16 | 1.385 |
| C16:C10 | 1.397 |
| N1-H17 | 1.001 |
| N1-H18 | 1.004 |
| C4-H19 | 1.098 |
| O5-H20 | 0.970 |
| C6-H21 | 1.085 |
| C7-H22 | 1.079 |
| C11-H23 | 1.080 |
| C12-H24 | 1.080 |
| C15-H25 | 1.080 |
| C16-H26 | 1.080 |

| angle | value (degrees) |
| --- | --- |
| N1-C2-O3 | 123.6 |
| N1-C2-C4 | 117.0 |
| O3-C2-C4 | 119.4 |
| C2-C4-O5 | 108.4 |
| C2-C4-C6 | 111.2 |
| O5-C4-C6 | 112.2 |
| C4-C6-C7 | 123.8 |
| C6-C7-C8 | 119.5 |
| C7-C8-O9 | 121.0 |
| C7-C8-C10 | 118.8 |
| O9-C8-C10 | 120.2 |
| C8-C10-C11 | 122.9 |
| C8-C10-C16 | 117.9 |
| C11-C10-C16 | 119.2 |

**NC(=O)[C@@H](O)/C=C\C(=O)c1ccc(Cl)cc1**

| bond | length (Å) |
| --- | --- |
| N1-C2 | 1.340 |
| C2=O3 | 1.220 |
| C2-C4 | 1.539 |
| C4-O5 | 1.401 |
| C4-C6 | 1.502 |
| C6=C7 | 1.340 |
| C7-C8 | 1.477 |
| C8=O9 | 1.227 |
| C8-C10 | 1.487 |
| C10:C11 | 1.397 |
| C11:C12 | 1.385 |
| C12:C13 | 1.392 |
| C13-Cl14 | 1.726 |
| C13:C15 | 1.388 |
| C15:C16 | 1.389 |
| C16:C10 | 1.395 |
| N1-H17 | 1.003 |
| N1-H18 | 1.010 |
| C4-H19 | 1.091 |
| O5-H20 | 0.971 |
| C6-H21 | 1.084 |
| C7-H22 | 1.081 |
| C11-H23 | 1.080 |
| C12-H24 | 1.080 |
| C15-H25 | 1.079 |
| C16-H26 | 1.080 |

| angle | value (degrees) |
| --- | --- |
| N1-C2-O3 | 125.2 |
| N1-C2-C4 | 115.7 |
| O3-C2-C4 | 119.1 |
| C2-C4-O5 | 108.2 |
| C2-C4-C6 | 110.2 |
| O5-C4-C6 | 109.2 |
| C4-C6-C7 | 128.2 |
| C6-C7-C8 | 124.2 |
| C7-C8-O9 | 121.6 |
| C7-C8-C10 | 118.4 |
| O9-C8-C10 | 120.0 |
| C8-C10-C11 | 118.5 |
| C8-C10-C16 | 122.1 |
| C11-C10-C16 | 119.4 |

**NC(=O)/C=C\[C@@H](O)CCO**

| bond | length (Å) |
| --- | --- |
| N1-C2 | 1.354 |
| C2=O3 | 1.226 |
| C2-C4 | 1.482 |
| C4=C5 | 1.338 |
| C5-C6 | 1.512 |
| C6-O7 | 1.423 |
| C6-C8 | 1.517 |
| C8-C9 | 1.521 |
| C9-O10 | 1.412 |
| N1-H11 | 1.001 |
| N1-H12 | 1.003 |
| C4-H13 | 1.083 |
| C5-H14 | 1.085 |
| C6-H15 | 1.096 |
| O7-H16 | 0.970 |
| C8-H17 | 1.093 |
| C8-H18 | 1.093 |
| C9-H19 | 1.089 |
| C9-H20 | 1.097 |
| O10-H21 | 0.964 |

| angle | value (degrees) |
| --- | --- |
| N1-C2-O3 | 121.3 |
| N1-C2-C4 | 114.7 |
| O3-C2-C4 | 124.0 |
| C2-C4-C5 | 124.2 |
| C4-C5-C6 | 126.5 |
| C5-C6-O7 | 111.1 |
| C5-C6-C8 | 111.1 |
| O7-C6-C8 | 108.3 |
| C6-C8-C9 | 112.8 |
| C8-C9-O10 | 112.7 |